Computed electron affinities of radicals (gas phase, 298.15 K, machine-learned potential, ±0.5 kcal/mol):

| radical | anion | electron affinity (kcal/mol) |
| --- | --- | --- |
| COC(=O)C1CCCC1C[NH] | COC(=O)C1CCCC1C[NH-] | 24.0 |
| COC(=O)[C]1CCCC1CN | COC(=O)[C-]1CCCC1CN | 38.2 |